Calculated conformers of COC(=O)c1c(N)c(C)c(NC(N)=O)c(OC(F)(F)F)c1[N+](=O)[O-] (isolated molecules, atoms numbered as in the SMILES, hydrogens last, from a machine-learned potential, ±0.4 kJ/mol):

| conformer | shape | ΔE (kJ/mol) |
| --- | --- | --- |
| 1 | C1-O2-C3-O4 -8°; O2-C3-C5-C6 145°; C5-C6-N7-H28 163°; C8-C10-N11-C12 63°; C10-N11-C12-N13 169°; hydrogen bond N7-H···O4 1.97 Å | 0.0 |
| 2 | C1-O2-C3-O4 -7°; O2-C3-C5-C6 147°; C5-C6-N7-H28 173°; C8-C10-N11-C12 -63°; C10-N11-C12-N13 -169°; hydrogen bond N7-H···O4 1.96 Å | 3.7 |
| 3 | C1-O2-C3-O4 -5°; O2-C3-C5-C6 154°; C5-C6-N7-H28 162°; C8-C10-N11-C12 60°; C10-N11-C12-N13 172°; hydrogen bond N7-H···O4 1.93 Å | 5.1 |
| 4 | C1-O2-C3-O4 -7°; O2-C3-C5-C6 144°; C5-C6-N7-H28 22°; C8-C10-N11-C12 70°; C10-N11-C12-N13 -11°; hydrogen bond N7-H···O4 1.98 Å | 5.3 |
| 5 | C1-O2-C3-O4 5°; O2-C3-C5-C6 -157°; C5-C6-N7-H28 -18°; C8-C10-N11-C12 -68°; C10-N11-C12-N13 9°; hydrogen bond N7-H···O4 1.92 Å | 10.6 |